Enthalpies of isomers, computed (isolated molecules, 298.15 K, from a machine-learned potential, ±0.009 eV):

C5H5N3O2:

isomer,enthalpy above the lowest of these (eV)
O/N=C\Oc1ncccn1,0.000
O/N=C/Oc1ncccn1,0.065

C10H16S:

isomer,enthalpy above the lowest of these (eV)
CC(C)(C)[C@@H]1C=C[C@H](S)C=C1,0.000
CC(C)(C)[C@@H]1C=C[C@@H](S)C=C1,0.020